Effects of one substituent (calculated, gas phase, 298.15 K, from a machine-learned potential, ±2 kJ/mol):

Bond dissociation enthalpy:

{"substituent": "ethynyl", "molecule": "C#CC(N)C(=O)NCC(F)(F)F", "product": "C#CC(N)[C]=O + [NH]CC(F)(F)F", "bond_dissociation_enthalpy_kj_per_mol": 417}
{"substituent": "mercapto", "molecule": "NC(S)C(=O)NCC(F)(F)F", "product": "NC(S)[C]=O + [NH]CC(F)(F)F", "bond_dissociation_enthalpy_kj_per_mol": 419}
{"substituent": "phenyl", "molecule": "NC(C(=O)NCC(F)(F)F)c1ccccc1", "product": "NC([C]=O)c1ccccc1 + [NH]CC(F)(F)F", "bond_dissociation_enthalpy_kj_per_mol": 420}
{"substituent": "hydroxymethyl", "molecule": "NC(CO)C(=O)NCC(F)(F)F", "product": "NC([C]=O)CO + [NH]CC(F)(F)F", "bond_dissociation_enthalpy_kj_per_mol": 422}
{"substituent": "carboxy", "molecule": "NC(C(=O)O)C(=O)NCC(F)(F)F", "product": "NC([C]=O)C(=O)O + [NH]CC(F)(F)F", "bond_dissociation_enthalpy_kj_per_mol": 436}

{"substituent": "isopropyl", "molecule": "CC(C)c1ccc2cc(C#N)oc2c1", "product": "CC(C)c1ccc2[c]c(C#N)oc2c1 + [H]", "bond_dissociation_enthalpy_kj_per_mol": 506}
{"substituent": "aminomethyl", "molecule": "N#Cc1cc2ccc(CN)cc2o1", "product": "N#Cc1[c]c2ccc(CN)cc2o1 + [H]", "bond_dissociation_enthalpy_kj_per_mol": 506}
{"substituent": "phenyl", "molecule": "N#Cc1cc2ccc(-c3ccccc3)cc2o1", "product": "N#Cc1[c]c2ccc(-c3ccccc3)cc2o1 + [H]", "bond_dissociation_enthalpy_kj_per_mol": 507}
{"substituent": "carbamoyl", "molecule": "N#Cc1cc2ccc(C(N)=O)cc2o1", "product": "N#Cc1[c]c2ccc(C(N)=O)cc2o1 + [H]", "bond_dissociation_enthalpy_kj_per_mol": 508}
{"substituent": "trifluoromethyl", "molecule": "N#Cc1cc2ccc(C(F)(F)F)cc2o1", "product": "N#Cc1[c]c2ccc(C(F)(F)F)cc2o1 + [H]", "bond_dissociation_enthalpy_kj_per_mol": 508}

Deprotonation enthalpy:

{"substituent": "nitro", "molecule": "NCCCC[N+](=O)[O-]", "product": "NCCC[CH-][N+](=O)[O-]", "deprotonation_enthalpy_kj_per_mol": 1468}
{"substituent": "acetyl", "molecule": "CC(=O)CCCCN", "product": "CC(=O)[CH-]CCCN", "deprotonation_enthalpy_kj_per_mol": 1524}
{"substituent": "methoxycarbonyl", "molecule": "COC(=O)CCCCN", "product": "COC(=O)[CH-]CCCN", "deprotonation_enthalpy_kj_per_mol": 1526}
{"substituent": "carbamoyl", "molecule": "NCCCCC(N)=O", "product": "NCCC[CH-]C(N)=O", "deprotonation_enthalpy_kj_per_mol": 1540}
{"substituent": "cyano", "molecule": "N#CCCCCN", "product": "N#C[CH-]CCCN", "deprotonation_enthalpy_kj_per_mol": 1556}